Enthalpies of homolysis (calculated, gas phase, 298.15 K, some bonds left out, machine-learned potential, ±0.5 kcal/mol):

**N#CCc1cccc(CCl)c1**

| bond | radicals formed | enthalpy of homolysis (kcal/mol) |
| --- | --- | --- |
| C-H | N#CCc1[c]c(CCl)ccc1 + [H] | 113.6 |
| C-H | N#CCc1cc[c]c(CCl)c1 + [H] | 113.6 |
| C-H | N#CCc1[c]ccc(CCl)c1 + [H] | 113.4 |
| C-H | N#CCc1c[c]cc(CCl)c1 + [H] | 113.2 |
| C-C | [C]#N + [CH2]c1cccc(CCl)c1 | 106.9 |
| C-C | N#CCc1c[c]ccc1 + [CH2]Cl | 100.2 |
| C-C | [CH2]C#N + ClCc1c[c]ccc1 | 94.8 |
| C-H | N#CCc1cccc([CH]Cl)c1 + [H] | 86.5 |
| C-H | N#C[CH]c1cccc(CCl)c1 + [H] | 82.0 |
| C-Cl | [CH2]c1cccc(CC#N)c1 + [Cl] | 71.4 |

**CC(O)COS(=O)(=O)O**

| bond | radicals formed | enthalpy of homolysis (kcal/mol) |
| --- | --- | --- |
| O-H | CC(O)COS([O])(=O)=O + [H] | 113.4 |
| O-H | CC([O])COS(=O)(=O)O + [H] | 109.3 |
| C-H | [CH2]C(O)COS(=O)(=O)O + [H] | 103.0 |
| C-H | CC(O)[CH]OS(=O)(=O)O + [H] | 101.0 |
| C-O | C[CH]COS(=O)(=O)O + [OH] | 100.0 |
| O-S | CC(O)CO[S](=O)=O + [OH] | 96.8 |
| C-O | [CH2]C(C)O + [O]S(=O)(=O)O | 95.8 |
| C-H | C[C](O)COS(=O)(=O)O + [H] | 94.3 |
| C-C | C[CH]O + [CH2]OS(=O)(=O)O | 93.5 |
| C-C | [CH3] + O=S(=O)(O)OC[CH]O | 90.2 |
| O-S | CC(O)C[O] + O=[S](=O)O | 88.1 |

**OCCC1CCCC2NCNCC12**

| bond | radicals formed | enthalpy of homolysis (kcal/mol) |
| --- | --- | --- |
| O-H | [O]CCC1CCCC2NCNCC12 + [H] | 103.0 |
| C-H | OCCC1CCCC2NCNC[C]12 + [H] | 97.9 |
| C-H | OCCC1CC[CH]C2NCNCC12 + [H] | 97.4 |
| C-H | OCCC1[CH]CCC2NCNCC12 + [H] | 96.6 |
| C-H | OCCC1C[CH]CC2NCNCC12 + [H] | 96.5 |
| N-H | OCCC1CCCC2NC[N]CC12 + [H] | 96.3 |
| C-H | OC[CH]C1CCCC2NCNCC12 + [H] | 95.7 |
| C-H | OCC[C]1CCCC2NCNCC12 + [H] | 95.7 |
| C-H | OCCC1CCCC2NCN[CH]C12 + [H] | 94.6 |
| N-H | OCCC1CCCC2[N]CNCC12 + [H] | 94.3 |
| C-O | [OH] + [CH2]CC1CCCC2NCNCC12 | 94.1 |
| C-H | O[CH]CC1CCCC2NCNCC12 + [H] | 92.2 |
| C-H | OCCC1CCCC2N[CH]NCC12 + [H] | 89.0 |
| C-H | OCCC1CCC[C]2NCNCC21 + [H] | 88.9 |
| C-C | [CH2]CO + [CH]1CCCC2NCNCC12 | 85.3 |
| C-C | [CH2]O + [CH2]C1CCCC2NCNCC12 | 83.1 |

**CCc1nccc(C=O)n1**

| bond | radicals formed | enthalpy of homolysis (kcal/mol) |
| --- | --- | --- |
| C-H | CCc1nc[c]c(C=O)n1 + [H] | 116.5 |
| C-H | CCc1n[c]cc(C=O)n1 + [H] | 106.9 |
| C-C | [CH2]C + O=Cc1ccn[c]n1 | 102.4 |
| C-H | [CH2]Cc1nccc(C=O)n1 + [H] | 102.3 |
| C-H | CCc1nccc([C]=O)n1 + [H] | 93.7 |
| C-C | CCc1n[c]ccn1 + [CH]=O | 91.5 |
| C-H | C[CH]c1nccc(C=O)n1 + [H] | 88.1 |
| C-C | [CH3] + [CH2]c1nccc(C=O)n1 | 80.3 |

**COC(Cl)(CCC(C)=O)OC**

| bond | radicals formed | enthalpy of homolysis (kcal/mol) |
| --- | --- | --- |
| C-H | [CH2]OC(Cl)(CCC(C)=O)OC + [H] | 98.3 |
| C-H | [CH2]C(=O)CCC(Cl)(OC)OC + [H] | 96.4 |
| C-H | COC(Cl)(C[CH]C(C)=O)OC + [H] | 91.9 |
| C-O | C[O] + CO[C](Cl)CCC(C)=O | 89.8 |
| C-C | CO[C](Cl)OC + [CH2]CC(C)=O | 89.2 |
| C-C | [CH2]C(Cl)(OC)OC + [CH2]C(C)=O | 86.5 |
| C-Cl | CO[C](CCC(C)=O)OC + [Cl] | 85.9 |
| C-C | COC(Cl)(CC[C]=O)OC + [CH3] | 85.2 |
| C-C | [CH2]CC(Cl)(OC)OC + C[C]=O | 84.6 |

**CC(=O)OCC=O**

| bond | radicals formed | enthalpy of homolysis (kcal/mol) |
| --- | --- | --- |
| C-O | C[C]=O + [O]CC=O | 100.0 |
| C-H | [CH2]C(=O)OCC=O + [H] | 98.8 |
| C-C | [CH3] + O=[C]OCC=O | 96.3 |
| C-H | CC(=O)OC[C]=O + [H] | 89.6 |
| C-H | CC(=O)O[CH]C=O + [H] | 88.8 |
| C-C | [CH2]OC(C)=O + [CH]=O | 81.0 |
| C-O | CC([O])=O + [CH2]C=O | 79.7 |

**c1ncc2ccc3c(c2n1)CCCN3**

| bond | radicals formed | enthalpy of homolysis (kcal/mol) |
| --- | --- | --- |
| C-H | [c]1cc2cncnc2c2c1NCCC2 + [H] | 113.1 |
| C-H | [c]1cc2c(c3ncncc13)CCCN2 + [H] | 113.1 |
| C-H | [c]1ncc2ccc3c(c2n1)CCCN3 + [H] | 108.0 |
| C-H | [c]1ncnc2c3c(ccc12)NCCC3 + [H] | 105.4 |
| C-H | [CH]1CNc2ccc3cncnc3c2C1 + [H] | 100.0 |
| C-H | [CH]1CCc2c(ccc3cncnc23)N1 + [H] | 89.8 |
| N-H | c1ncc2ccc3c(c2n1)CCC[N]3 + [H] | 88.5 |
| C-H | [CH]1CCNc2ccc3cncnc3c21 + [H] | 84.1 |

**CC#CC=COCCC(=O)O**

| bond | radicals formed | enthalpy of homolysis (kcal/mol) |
| --- | --- | --- |
| C-C | [C]#CC + [CH]=COCCC(=O)O | 139.1 |
| C-C | [CH3] + [C]#CC=COCCC(=O)O | 118.4 |
| C-H | CC#CC=[C]OCCC(=O)O + [H] | 111.1 |
| O-H | CC#CC=COCCC([O])=O + [H] | 110.3 |
| C-O | CC#CC=COCC[C]=O + [OH] | 110.0 |
| C-O | [CH]=CC#CC + [O]CCC(=O)O | 103.2 |
| C-H | CC#C[C]=COCCC(=O)O + [H] | 102.2 |
| C-H | CC#CC=CO[CH]CC(=O)O + [H] | 97.6 |
| C-H | CC#CC=COC[CH]C(=O)O + [H] | 95.5 |
| C-C | [CH2]COC=CC#CC + O=[C]O | 93.3 |
| C-H | [CH2]C#CC=COCCC(=O)O + [H] | 87.3 |
| C-C | [CH2]OC=CC#CC + [CH2]C(=O)O | 85.0 |
| C-O | CC#CC=C[O] + [CH2]CC(=O)O | 57.3 |